Geometry (computed, isolated molecules, Å, at the energy minimum)

19
C5H7F3O3S
H 1.20 0.72 -1.01
O -2.58 1.01 0.08
S -0.35 -0.59 1.40
C 1.64 -1.35 -1.05
H -2.53 0.37 0.84
O -1.74 -0.59 1.96
C -0.60 -0.32 -0.40
H 0.45 1.02 2.90
C 0.37 1.00 1.81
H 0.39 -0.16 -2.27
F 2.58 -1.31 -1.99
O -1.23 1.68 -1.54
F 1.03 -2.54 -1.14
H 1.36 1.06 1.37
C -1.50 0.90 -0.67
H -1.16 -1.22 -0.67
C 0.67 -0.20 -1.22
H -0.27 1.81 1.47
F 2.26 -1.30 0.13

Structure: C[S@@](=O)[C@H](CC(F)(F)F)C(=O)O

25
C8H15NO
H -1.88 0.35 -3.59
C 1.28 -0.18 2.27
C 0.47 -0.85 0.12
C 0.92 -1.45 1.42
N -0.78 -0.78 -0.62
H -2.87 -1.15 -1.46
H 1.69 1.94 2.17
H 1.78 -2.11 1.31
H -0.41 -1.38 -2.57
H 0.19 0.26 -2.22
H 0.48 -0.00 2.99
C 1.51 1.13 1.45
H 2.18 -0.36 2.86
C -0.46 0.26 0.37
H 2.42 1.02 0.87
H 0.12 -2.01 1.91
H -1.10 0.11 1.24
H -0.25 2.36 0.87
C 0.34 1.54 0.47
O -3.00 -0.78 -2.34
C -1.94 0.13 -2.52
H 1.31 -0.53 -0.49
H -2.13 1.07 -1.99
C -0.63 -0.45 -2.04
H 0.76 1.85 -0.48

Structure: OCCN1[C@@H]2CCCC[C@H]21

25
C8H15NO
C -1.08 1.78 1.20
C 0.20 1.08 1.64
C -1.61 -0.04 -0.47
C 0.11 -0.42 1.46
H 1.04 1.48 1.07
N 0.66 -1.12 0.30
H 1.89 -2.73 -0.56
H 2.26 -0.92 -2.64
H -1.47 -0.30 -1.52
H 0.41 1.29 2.68
C 1.64 -1.37 -1.87
H -1.28 -1.92 0.60
O 2.30 -2.53 -1.41
H -2.28 2.00 -0.58
H 0.22 -1.00 2.37
H 0.89 0.49 -1.12
H -0.99 2.86 1.34
H 2.35 -0.09 -0.31
H -1.91 1.45 1.84
H -2.65 -0.27 -0.24
C 1.39 -0.40 -0.73
H -0.57 1.83 -0.87
C -1.39 1.46 -0.25
H 0.68 -1.64 -2.33
C -0.79 -0.97 0.40

Structure: OCC[N@]1[C@@H]2CCCC[C@@H]21

29
C14H10N4O
H 0.69 -3.67 3.51
C 2.12 -1.11 1.85
H -3.99 3.33 -1.25
C 1.77 -1.52 0.56
C 0.02 2.50 -0.59
C 1.73 -1.88 2.93
H 0.76 -3.06 -0.54
O 2.59 1.56 -0.16
C -0.63 0.21 -1.05
C 2.18 -0.73 -0.66
C 1.78 0.72 -0.50
C -1.95 0.65 -1.24
H -1.51 3.99 -0.68
H 2.69 -0.20 1.99
C -1.26 2.94 -0.78
H -0.43 -0.85 -1.15
C 0.35 1.12 -0.73
N -4.13 0.09 -1.75
H 3.26 -0.74 -0.78
C 1.05 -2.71 0.44
N 0.67 -3.46 1.47
N -2.91 -0.27 -1.57
N -4.52 1.40 -1.63
H 1.98 -1.59 3.94
C 1.01 -3.05 2.69
C -3.63 2.31 -1.33
H 1.72 -1.16 -1.55
H 0.82 3.18 -0.33
C -2.26 2.01 -1.11

Structure: O=C(Cc1cccnc1)c1ccc2cnnnc2c1

29
C13H7F2N7
C -0.50 2.30 0.19
N -1.80 4.00 1.08
C -2.58 1.83 1.20
C -1.43 1.30 0.58
N 2.46 -2.11 -0.38
C 3.42 1.35 -0.98
H 5.33 -0.91 -1.38
H -4.36 -1.01 1.64
H 4.18 -3.10 -0.79
C -3.64 0.99 1.60
N 3.47 2.50 -1.10
H 0.52 -2.16 -1.73
H 0.42 2.04 -0.32
C 2.19 -0.80 -0.41
F -1.44 -1.81 -1.87
N -0.68 3.57 0.42
F -0.55 -3.08 -0.33
C -2.42 -0.89 0.73
H -2.38 -1.96 0.56
C -0.34 -1.98 -1.09
C -3.56 -0.35 1.36
N 1.00 -0.23 0.01
C 3.33 -0.06 -0.82
C -0.14 -0.74 -0.22
C -1.35 -0.10 0.36
H -4.50 1.45 2.08
C 4.31 -1.01 -1.05
N 3.74 -2.20 -0.77
N -2.71 3.17 1.44

Structure: N#Cc1c[nH]nc1/N=C(/c1cccc2nnncc12)C(F)F

29
C13H7F2N7
C -0.38 2.55 1.60
N -2.07 1.15 2.54
N -2.86 -0.73 1.44
C 0.66 -1.90 -0.53
N 0.01 -2.95 -0.07
C -1.21 1.40 1.51
H 0.33 -4.04 1.62
F 0.41 1.45 -3.50
C -0.20 0.83 -0.63
C -0.42 0.42 -3.16
H -2.11 -1.24 -0.37
C -2.05 -0.52 0.44
N -2.85 0.13 2.51
C 1.75 -1.55 0.30
F -1.68 0.91 -3.14
C 2.70 -0.51 0.10
H 2.34 -2.60 2.19
C -0.06 -0.10 -1.79
C 0.50 2.81 0.59
H 1.31 2.18 -1.31
H -0.47 3.18 2.48
N 0.66 -3.27 1.07
N 0.27 -1.33 -1.75
C -1.13 0.55 0.41
C 1.71 -2.47 1.33
C 0.59 1.96 -0.53
N 3.45 0.35 -0.08
H -0.34 -0.36 -3.91
H 1.14 3.68 0.64

Structure: N#Cc1c[nH]nc1/N=C(\c1cccc2nnncc12)C(F)F